Distorted molecules: calculated positions (bohr) and forces (hartree/bohr, ±0.00018); atoms in the order of the SMILES, hydrogens last

CC(C)/C=C/N(C)CP(C)C

Energy above the relaxed shape: 0.0197 hartree

atom x y z Fx Fy Fz
C1 3.321 -6.334 -2.112 0.0009 -0.0129 0.0331
C2 1.181 -4.939 -0.837 0.0051 0.0420 -0.0193
C3 -1.309 -6.095 -1.494 -0.0152 -0.0048 -0.0135
C4 1.229 -2.159 -1.672 -0.0011 -0.0133 -0.0052
C5 1.624 -0.221 -0.100 -0.0053 0.0073 -0.0272
N6 1.816 2.325 -0.690 0.0084 -0.0156 -0.0514
C7 1.401 3.031 -3.391 0.0062 -0.0577 0.0194
C8 0.938 4.068 1.086 -0.0132 0.0183 0.0294
P9 -2.624 4.540 1.199 0.0038 -0.0030 -0.0064
C10 -2.713 6.773 3.817 0.0494 0.0196 -0.0170
C11 -3.588 1.684 2.934 0.0464 0.0014 0.0217
H12 3.300 -8.268 -1.441 0.0007 -0.0083 -0.0016
H13 5.130 -5.586 -1.573 0.0081 0.0072 -0.0003
H14 3.154 -6.366 -4.089 -0.0034 0.0026 -0.0277
H15 1.439 -4.881 1.159 0.0036 -0.0061 0.0185
H16 -2.945 -5.166 -0.658 0.0030 0.0042 0.0014
H17 -1.369 -8.037 -0.889 -0.0005 -0.0105 0.0009
H18 -1.578 -6.065 -3.564 0.0004 -0.0008 0.0075
H19 0.988 -1.840 -3.690 -0.0011 0.0005 0.0024
H20 1.876 -0.535 1.822 0.0032 -0.0086 0.0345
H21 2.787 2.012 -4.585 -0.0090 0.0019 0.0080
H22 1.769 4.919 -3.596 0.0058 0.0494 -0.0031
H23 -0.514 2.587 -4.031 0.0009 0.0004 0.0007
H24 1.576 3.465 3.007 -0.0034 0.0064 -0.0107
H25 1.771 5.921 0.643 -0.0030 -0.0020 0.0053
H26 -4.574 7.071 4.381 -0.0317 0.0059 0.0127
H27 -1.882 8.629 3.157 -0.0119 -0.0185 0.0062
H28 -1.513 6.154 5.379 -0.0043 -0.0019 0.0024
H29 -3.348 0.040 1.730 -0.0041 -0.0023 0.0007
H30 -2.266 1.470 4.665 -0.0213 0.0004 -0.0249
H31 -5.470 1.900 3.599 -0.0175 -0.0011 0.0034

Bond to hydrogen, length, relaxed length, force on H away from its neighbour:
C1–H12 2.047 2.060 0.0073
C1–H13 2.030 2.058 0.0098
C1–H14 1.984 2.063 0.0278
C2–H15 2.013 2.068 0.0186
C3–H16 2.059 2.060 0.0001
C3–H17 2.035 2.061 0.0103
C3–H18 2.088 2.063 -0.0075
C4–H19 2.057 2.051 -0.0021
C5–H20 1.964 2.051 0.0356
C7–H21 2.094 2.057 -0.0114
C7–H22 1.934 2.056 0.0496
C7–H23 2.067 2.071 -0.0011
C8–H24 2.112 2.069 -0.0126
C8–H25 2.079 2.064 -0.0041
C10–H26 1.967 2.059 0.0345
C10–H27 2.138 2.058 -0.0226
C10–H28 2.065 2.062 -0.0001
C11–H29 2.052 2.057 0.0010
C11–H30 2.189 2.064 -0.0326
C11–H31 2.008 2.060 0.0174

[N-]=[N+]=N/C=C\Br

Energy above the relaxed shape: 0.1683 hartree

atom x y z Fx Fy Fz
N1 2.307 0.065 5.532 0.0147 -0.0224 -0.0156
N2 2.123 -0.076 3.403 -0.0410 0.0732 -0.0160
N3 1.098 1.405 1.209 0.0193 -0.0985 0.0176
C4 -0.201 -0.857 -0.533 0.1749 -0.0907 0.4186
C5 -1.046 0.043 -2.246 -0.1884 0.1173 -0.4164
Br6 -0.226 3.204 -4.060 -0.0068 -0.0242 0.0196
H7 -0.857 -2.367 0.781 0.0117 0.0044 -0.0274
H8 -2.214 -1.360 -3.527 0.0157 0.0408 0.0197

Bond to hydrogen, length, relaxed length, force on H away from its neighbour:
C4–H7 2.106 2.047 -0.0239
C5–H8 2.230 2.033 -0.0452

CC#C[C@H]1C[C@@H]1/C=C/C

Energy above the relaxed shape: 0.0123 hartree

atom x y z Fx Fy Fz
C1 4.696 -7.509 0.439 -0.0004 0.0000 0.0004
C2 3.224 -5.195 0.742 0.0001 0.0000 -0.0001
C3 1.998 -3.289 1.002 -0.0003 0.0003 -0.0007
C4 0.551 -1.005 1.289 -0.0007 0.0020 0.0002
C5 1.891 1.520 1.376 0.0056 -0.0036 0.0016
C6 0.362 0.845 -0.903 0.0253 -0.0001 0.0143
C7 -1.970 2.166 -1.326 -0.0543 -0.0750 -0.0714
C8 -2.853 4.293 -0.548 -0.0018 0.0505 0.0282
C9 -5.369 5.458 -1.091 0.0005 -0.0037 -0.0019
H10 5.248 -7.775 -1.524 0.0001 0.0001 -0.0003
H11 3.593 -9.148 1.017 0.0002 0.0001 0.0000
H12 6.404 -7.449 1.584 0.0000 -0.0001 0.0001
H13 -1.128 -1.152 2.440 -0.0005 -0.0003 0.0004
H14 3.920 1.486 1.203 0.0008 -0.0004 0.0010
H15 1.142 2.910 2.667 -0.0001 0.0002 -0.0007
H16 1.434 0.264 -2.544 -0.0021 0.0009 -0.0011
H17 -3.363 1.013 -2.673 0.0284 0.0229 0.0270
H18 -1.578 5.360 0.653 -0.0022 0.0066 0.0028
H19 -6.485 4.260 -2.337 0.0002 -0.0002 0.0000
H20 -6.437 5.756 0.646 0.0005 -0.0003 0.0002
H21 -5.149 7.300 -1.987 0.0006 -0.0001 0.0000

Bond to hydrogen, length, relaxed length, force on H away from its neighbour:
C1–H10 2.056 2.056 0.0003
C1–H11 2.058 2.058 -0.0002
C1–H12 2.057 2.057 0.0001
C4–H13 2.041 2.041 0.0007
C5–H14 2.037 2.037 0.0007
C5–H15 2.040 2.040 -0.0003
C6–H16 2.044 2.044 -0.0005
C7–H17 2.255 2.050 -0.0454
C8–H18 2.051 2.051 0.0037
C9–H19 2.057 2.057 0.0000
C9–H20 2.061 2.061 -0.0001
C9–H21 2.060 2.060 0.0000

NCCC(=O)C(=O)C[C@H]1CO1

Energy above the relaxed shape: 0.2083 hartree

atom x y z Fx Fy Fz
N1 1.995 -3.264 1.050 -0.0548 -0.0613 -0.0345
C2 -0.411 -5.267 1.108 0.0392 0.1129 0.1457
C3 -2.719 -3.636 1.527 0.0194 0.0883 0.0808
C4 -2.710 -1.259 -0.215 -0.1206 -0.1535 -0.1367
O5 -3.970 -1.672 -2.578 0.0650 0.0289 0.1184
C6 -1.574 0.986 0.110 0.0550 0.0539 0.2299
O7 -1.196 1.596 2.666 -0.0205 -0.0250 -0.1128
C8 -0.683 2.603 -1.644 0.0191 0.0135 -0.1298
C9 0.698 4.880 -1.219 0.0525 0.0576 0.0539
C10 3.616 4.875 -1.040 -0.0268 -0.0192 0.0031
O11 2.268 5.960 -3.084 -0.0015 -0.0062 -0.0225
H12 3.441 -4.432 0.455 -0.0018 0.0222 0.0230
H13 2.021 -2.277 2.680 0.0135 -0.0102 0.0048
H14 -0.379 -6.474 2.816 0.0093 -0.0063 -0.0226
H15 -0.676 -5.885 -0.547 -0.0012 -0.0671 -0.1272
H16 -4.489 -4.647 1.635 -0.0035 0.0019 -0.0094
H17 -2.426 -2.513 3.864 -0.0113 -0.0367 -0.0697
H18 -2.340 3.027 -2.726 -0.0196 0.0087 -0.0145
H19 0.358 1.605 -3.212 -0.0067 -0.0019 0.0162
H20 -0.224 6.465 -0.189 0.0044 -0.0199 -0.0006
H21 4.392 6.269 0.322 0.0032 -0.0170 -0.0140
H22 4.586 3.005 -1.617 -0.0121 0.0364 0.0186

Bond to hydrogen, length, relaxed length, force on H away from its neighbour:
N1–H12 1.952 1.911 -0.0216
N1–H13 1.906 1.914 -0.0010
C2–H14 2.092 2.067 -0.0147
C2–H15 1.786 2.060 0.1412
C3–H16 2.041 2.055 0.0016
C3–H17 2.609 2.059 -0.0795
C8–H18 2.024 2.063 0.0256
C8–H19 2.130 2.064 -0.0143
C9–H20 2.103 2.046 -0.0172
C10–H21 2.098 2.043 -0.0192
C10–H22 2.184 2.047 -0.0415

CN(C)C(=N)CS

Energy above the relaxed shape: 0.0621 hartree

atom x y z Fx Fy Fz
C1 3.334 0.020 -0.189 -0.0005 0.0000 0.0006
N2 0.858 1.144 -0.548 0.0007 -0.0100 -0.0012
C3 0.821 3.867 -0.227 -0.0022 0.0003 -0.0006
C4 -1.269 -0.125 0.281 -0.0127 0.0303 0.0343
N5 -3.206 1.112 1.016 -0.0128 0.0211 -0.0094
C6 -1.329 -2.827 0.655 0.0589 -0.0372 -0.1359
S7 -4.014 -4.669 0.600 -0.0338 -0.0158 0.0210
H8 3.379 -1.921 -0.849 -0.0011 -0.0008 -0.0003
H9 4.699 1.088 -1.294 0.0000 -0.0001 0.0000
H10 3.938 0.062 1.792 0.0001 0.0003 0.0004
H11 -0.962 4.610 -0.910 0.0001 0.0002 0.0000
H12 1.014 4.413 1.758 0.0000 -0.0003 0.0003
H13 2.377 4.670 -1.304 -0.0002 -0.0006 -0.0002
H14 -4.625 -0.117 1.421 0.0008 0.0019 0.0033
H15 -0.283 -3.540 -1.699 -0.0225 0.0172 0.0573
H16 0.172 -3.704 1.577 0.0188 -0.0106 0.0314
H17 -5.142 -3.915 -1.533 0.0063 0.0042 -0.0011

Bond to hydrogen, length, relaxed length, force on H away from its neighbour:
C1–H8 2.051 2.051 0.0008
C1–H9 2.055 2.055 -0.0001
C1–H10 2.071 2.071 0.0004
C3–H11 2.049 2.049 0.0000
C3–H12 2.068 2.068 0.0002
C3–H13 2.056 2.056 -0.0003
N5–H14 1.920 1.920 -0.0011
C6–H15 2.673 2.056 -0.0639
C6–H16 1.968 2.060 0.0338
S7–H17 2.528 2.528 -0.0006

C=C/C=C(\C(N)=O)C1CC1

Energy above the relaxed shape: 0.0489 hartree

atom x y z Fx Fy Fz
C1 6.294 2.629 -0.377 -0.0578 -0.0426 -0.0023
C2 4.033 2.141 0.840 0.0238 0.0134 -0.0035
C3 2.198 0.288 -0.201 0.0658 0.0427 0.0171
C4 0.031 -0.308 0.826 -0.0358 -0.0278 -0.0458
C5 -0.930 0.792 3.053 -0.0149 0.0483 0.1204
N6 -3.541 0.365 3.591 0.0688 0.0028 -0.0190
O7 0.403 1.973 4.721 -0.0432 -0.0370 -0.0540
C8 -1.700 -2.033 -0.627 0.0191 -0.0383 0.0576
C9 -1.477 -2.451 -3.321 0.0217 -0.0127 -0.0485
C10 -3.688 -1.143 -2.368 -0.0474 -0.1147 0.0308
H11 6.805 1.539 -2.068 -0.0012 0.0076 0.0067
H12 7.557 3.931 0.349 0.0236 0.0236 0.0118
H13 3.602 3.174 2.631 0.0016 -0.0132 -0.0219
H14 2.944 -0.524 -1.877 -0.0056 -0.0119 -0.0151
H15 -4.519 -0.219 2.124 -0.0212 -0.0052 -0.0076
H16 -4.260 1.091 5.160 -0.0048 0.0065 0.0058
H17 -2.131 -3.823 0.503 0.0016 0.0275 -0.0173
H18 -1.754 -4.295 -4.097 -0.0020 -0.0111 0.0036
H19 -0.182 -1.445 -4.549 0.0009 0.0064 0.0090
H20 -3.888 0.636 -2.570 -0.0110 0.1243 -0.0181
H21 -5.506 -2.203 -2.150 0.0180 0.0115 -0.0097

Bond to hydrogen, length, relaxed length, force on H away from its neighbour:
C1–H11 2.076 2.045 -0.0097
C1–H12 1.954 2.040 0.0354
C2–H13 2.112 2.039 -0.0254
C3–H14 2.006 2.051 0.0153
N6–H15 1.857 1.893 0.0188
N6–H16 1.872 1.897 0.0092
C8–H17 2.160 2.048 -0.0322
C9–H18 2.020 2.038 0.0090
C9–H19 2.049 2.039 -0.0017
C10–H20 1.802 2.040 0.1260
C10–H21 2.116 2.042 -0.0222

CC(=O)O[C@H](Cc1ccncc1)c1ccco1

Energy above the relaxed shape: 0.1527 hartree

atom x y z Fx Fy Fz
C1 -5.559 -6.223 1.020 -0.0207 -0.0585 0.0330
C2 -3.805 -4.226 1.700 -0.0408 0.0669 0.0386
O3 -4.024 -3.017 3.762 0.0298 -0.0364 -0.0582
O4 -2.515 -3.451 -0.362 0.0212 0.0049 0.0645
C5 -0.535 -1.380 0.567 -0.1190 0.0230 -0.2540
C6 -2.194 1.065 -0.063 0.0816 0.0042 -0.0443
C7 -0.465 3.297 0.596 -0.0343 -0.0138 0.0023
C8 -0.433 4.066 3.071 -0.0582 -0.0500 0.0363
C9 1.047 5.944 3.682 0.0886 0.1108 0.0682
N10 2.714 7.295 2.112 -0.0240 -0.0243 0.0293
C11 2.696 6.479 -0.229 0.0051 0.0187 0.0092
C12 1.075 4.633 -0.970 -0.0104 -0.0540 -0.0863
C13 1.372 -1.864 -1.355 0.1106 -0.0023 0.0000
C14 3.986 -2.375 -0.915 -0.0346 0.0159 0.0008
C15 5.223 -2.231 -3.246 -0.0055 0.0048 -0.0268
C16 3.315 -1.627 -5.015 0.2045 -0.0400 0.0114
O17 1.347 -1.436 -3.980 -0.2320 0.0298 0.0940
H18 -4.417 -7.872 0.577 0.0007 -0.0053 -0.0043
H19 -6.593 -5.818 -0.669 -0.0071 0.0070 -0.0070
H20 -6.865 -6.910 2.646 0.0230 0.0222 -0.0288
H21 -0.120 -1.534 2.250 0.0468 -0.0230 0.1687
H22 -2.718 1.089 -2.118 0.0119 -0.0049 0.0169
H23 -3.860 1.059 0.898 -0.0415 0.0002 0.0366
H24 -1.704 3.199 4.591 0.0208 0.0103 -0.0261
H25 1.337 6.769 5.759 -0.0175 -0.0256 -0.0457
H26 3.955 7.395 -1.517 0.0044 0.0027 -0.0079
H27 1.065 3.915 -3.017 0.0040 0.0174 0.0288
H28 4.875 -2.444 0.918 -0.0031 -0.0074 0.0000
H29 7.186 -2.446 -3.717 0.0016 -0.0014 0.0040
H30 3.651 -1.339 -6.883 -0.0062 0.0082 -0.0528

Bond to hydrogen, length, relaxed length, force on H away from its neighbour:
C1–H18 2.054 2.054 0.0056
C1–H19 2.021 2.056 0.0109
C1–H20 2.196 2.049 -0.0420
C5–H21 1.740 2.057 0.1763
C6–H22 2.121 2.059 -0.0194
C6–H23 1.923 2.058 0.0542
C8–H24 2.163 2.044 -0.0347
C9–H25 2.254 2.044 -0.0537
C11–H26 2.021 2.045 0.0090
C12–H27 2.169 2.045 -0.0330
C14–H28 2.038 2.033 -0.0011
C15–H29 2.030 2.031 0.0008
C16–H30 1.920 2.030 0.0515

COC(=O)CSSCc1ccc(Cl)cc1

Energy above the relaxed shape: 0.4331 hartree

atom x y z Fx Fy Fz
C1 -5.630 -0.107 5.757 -0.2111 0.3573 -0.0623
O2 -5.440 0.421 3.085 0.0702 0.0195 -0.0001
C3 -2.748 1.035 2.356 -0.0632 -0.0167 0.0374
O4 -1.104 1.313 3.961 -0.0353 -0.0057 -0.0551
C5 -3.026 1.230 -0.566 0.0765 0.0662 0.0234
S6 -3.758 -1.495 -2.287 -0.0184 -0.0009 -0.0141
S7 -1.816 -4.048 -0.397 -0.0035 -0.0261 0.0207
C8 1.202 -4.142 -1.858 -0.0589 -0.0330 -0.1190
C9 2.387 -1.839 -2.108 0.0815 0.0234 0.2312
C10 2.670 -0.533 -4.038 -0.0040 0.1396 -0.2167
C11 3.670 2.078 -4.462 0.0077 -0.0985 0.1935
C12 4.798 2.781 -1.729 0.0594 0.3198 -0.6154
Cl13 6.287 5.963 -2.060 -0.0082 -0.0226 0.0105
C14 4.465 1.835 0.047 -0.0565 -0.3199 0.5943
C15 3.712 -0.717 0.454 -0.0694 -0.0226 -0.1410
H16 -5.073 1.654 7.064 -0.0110 -0.0407 -0.0320
H17 -4.778 -1.375 6.022 0.2228 -0.3237 0.0807
H18 -7.617 -0.484 5.908 -0.0080 -0.0007 0.0110
H19 -1.039 1.971 -1.095 -0.0265 -0.0147 -0.0004
H20 -4.184 2.943 -0.971 -0.0042 -0.0211 0.0020
H21 2.347 -5.492 -1.155 0.0309 -0.0492 0.0350
H22 1.011 -4.751 -4.186 -0.0052 0.0038 0.0621
H23 1.668 -1.243 -5.772 0.0124 0.0011 0.0120
H24 4.391 3.166 -5.807 0.0159 0.0342 -0.0691
H25 5.156 2.205 2.002 0.0019 0.0286 -0.0188
H26 3.588 -1.997 1.963 0.0046 0.0025 0.0300

Bond to hydrogen, length, relaxed length, force on H away from its neighbour:
C1–H16 2.263 2.055 -0.0529
C1–H17 1.550 2.053 0.4010
C1–H18 2.028 2.047 0.0088
C5–H19 2.186 2.051 -0.0290
C5–H20 2.107 2.062 -0.0152
C8–H21 1.905 2.063 0.0664
C8–H22 2.414 2.056 -0.0604
C10–H23 2.125 2.045 -0.0160
C11–H24 1.874 2.039 0.0756
C14–H25 2.106 2.041 -0.0118
C15–H26 1.983 2.043 0.0209